Distorted molecules: calculated positions (Å) and forces (eV/Å, ±0.009); atoms in the order of the SMILES, hydrogens last

C=CC/C=C/OP(=O)(O)O

Energy above the relaxed shape: 1.701 eV

{"atoms": ["C", "C", "C", "C", "C", "O", "P", "O", "O", "O", "H", "H", "H", "H", "H", "H", "H", "H", "H"],
 "positions": [[-1.807, 2.268, 2.98], [-1.104, 1.151, 2.401], [-1.517, 0.513, 1.102], [-0.48, 0.556, 0.147], [0.279, -0.54, -0.318], [1.283, -0.358, -1.178], [1.716, -1.525, -2.189], [1.642, -2.85, -1.556], [3.129, -1.086, -2.658], [0.888, -1.228, -3.364], [-1.507, 2.615, 3.855], [-2.705, 2.589, 2.408], [-0.312, 0.661, 2.921], [-1.73, -0.616, 1.157], [-2.431, 0.992, 0.668], [-0.042, 1.659, -0.206], [0.015, -1.536, -0.134], [3.821, -1.405, -2.093], [0.633, -1.979, -3.876]],
 "forces": [[0.336, -5.37, -6.31], [-3.18, 2.991, 1.471], [-2.497, -1.47, 0.906], [5.925, 0.895, -4.139], [-3.192, 3.769, 1.465], [1.646, 0.238, -1.234], [2.005, -1.494, 5.519], [-0.067, 0.644, -0.752], [0.321, 0.542, -0.522], [-2.79, 1.237, -3.711], [1.002, 1.801, 3.672], [0.863, 0.148, 0.813], [0.597, 0.032, 0.298], [-0.157, 1.47, 0.692], [0.552, -0.274, 0.608], [-1.215, -2.973, 0.886], [-0.325, -1.362, 0.534], [0.483, -0.205, 0.404], [-0.307, -0.616, -0.599]]}

C=C(C)/C=C/C=C\C=C\c1ccncc1

Energy above the relaxed shape: 2.997 eV

{"atoms": ["C", "C", "C", "C", "C", "C", "C", "C", "C", "C", "C", "C", "N", "C", "C", "H", "H", "H", "H", "H", "H", "H", "H", "H", "H", "H", "H", "H", "H", "H"],
 "positions": [[-1.457, -4.306, -3.25], [-1.28, -3.132, -2.575], [-1.882, -1.961, -2.998], [-0.419, -3.158, -1.341], [-0.003, -2.09, -0.613], [0.766, -2.174, 0.527], [1.14, -1.177, 1.323], [0.788, 0.199, 1.241], [1.179, 1.175, 2.039], [0.836, 2.489, 1.844], [0.027, 3.111, 1.09], [-0.325, 4.45, 1.016], [0.291, 5.297, 1.724], [1.185, 4.862, 2.646], [1.593, 3.492, 2.759], [-2.082, -4.395, -4.113], [-1.013, -5.312, -2.997], [-1.071, -1.226, -3.273], [-2.505, -2.007, -3.858], [-2.404, -1.372, -2.232], [0.073, -4.086, -1.203], [-0.478, -1.163, -0.893], [1.261, -3.244, 0.777], [1.784, -1.54, 2.1], [0.129, 0.45, 0.33], [1.915, 0.892, 2.854], [-0.611, 2.415, 0.252], [-1.067, 4.748, 0.266], [1.663, 5.602, 3.28], [2.22, 3.152, 3.443]],
 "forces": [[0.703, -0.891, 0.802], [1.79, -4.737, 1.897], [-0.102, 5.278, -0.734], [0.028, 0.722, -1.62], [-2.682, -0.439, -2.209], [2.394, -3.349, 0.993], [0.722, -0.019, 1.206], [-1.785, -0.717, -2.884], [1.972, -2.911, 1.375], [5.761, 3.88, 6.48], [-6.981, -1.666, -7.45], [-0.289, -1.556, -1.517], [0.876, 2.965, 2.207], [1.326, -2.562, 0.005], [-5.628, 1.955, -4.768], [-0.342, 0.437, -0.404], [-0.224, 1.522, 0.19], [-0.526, -0.516, 0.036], [-0.55, -0.429, -0.598], [-0.156, -0.491, 0.116], [0.168, -0.969, 0.482], [0.152, 0.42, 0.159], [-1.395, 2.468, -0.648], [0.3, 0.541, 0.636], [0.953, -0.218, 1.591], [-1.067, 0.612, -0.882], [1.592, 1.78, 2.309], [0.323, 0.136, 0.455], [-0.162, 0.053, -0.164], [2.83, -1.296, 2.939]]}